Proton affinities (calculated, isolated molecules, 298.15 K, machine-learned potential, ±0.6 kcal/mol):

CN(CS)C(=O)CCc1ccccc1:

ion formed: atom; proton affinity (kcal/mol)
CN(CS)C(=[OH+])CCc1ccccc1: O; 220.1
CN(C[SH2+])C(=O)CCc1ccccc1: S; 203.9

CN=C(COC(F)(F)F)C1CO1:

C[NH+]=C(COC(F)(F)F)C1CO1: N; 221.5